Calculated reaction energies (isolated molecules, 298.15 K, ±3 kJ/mol)

reaction: reaction enthalpy (kJ/mol)
- C=CC=Cc1ccc([N+](=O)[O-])cc1 + [H][H] ⇌ C=CCCc1ccc([N+](=O)[O-])cc1: -91.0
- FC(F)(F)c1ccccc1C(F)(F)F + ClCl ⇌ FC(F)(F)c1ccc(Cl)cc1C(F)(F)F + Cl: -117.2
- COCC(O)c1ccco1 ⇌ COC=Cc1ccco1 + O: 14.3
- O=C(O)CC#CCC1CC1 + [H][H] ⇌ O=C(O)CC=CCC1CC1: -168.7
- c1ccc(Cc2ncc[nH]2)cc1 + ClCl ⇌ ClC(c1ccccc1)c1ncc[nH]1 + Cl: -113.7
- COc1ccc(C(O)C=CC(=O)F)cc1 + ClCl ⇌ COc1ccc(C(O)(Cl)C=CC(=O)F)cc1 + Cl: -130.8
- O=C(O)C1=CCCC1 + Cl ⇌ O=C(O)C1(Cl)CCCC1: -36.5